# Vibrations, computed (gas phase, harmonic)

## NCCSC(=O)Cc1ccccc1, C10H13NOS

Harmonic vibrations (cm^-1): 18, 23, 40, 66, 108, 129, 200, 213, 244, 282, 321, 381, 410, 448, 476, 506, 522, 623, 629, 685, 696, 715, 776, 832, 836, 858, 875, 930, 936, 943, 988, 1006, 1018, 1040, 1050, 1064, 1107, 1120, 1160, 1173, 1200, 1213, 1224, 1226, 1302, 1314, 1334, 1348, 1365, 1425, 1442, 1479, 1489, 1517, 1532, 1633, 1651, 1658, 1739, 3018, 3063, 3069, 3082, 3124, 3141, 3174, 3179, 3189, 3198, 3208, 3499, 3586
Zero-point energy: 562.7 kJ/mol
Entropy at 298.15 K (vibrations below 60 cm^-1 counted as 60): 481.5 J/(mol K)
Rotational constants (GHz): 1.093, 0.433, 0.390

## NCCSC(=O)Cc1ccco1, C8H11NO2S

Harmonic vibrations (cm^-1): 10, 28, 31, 77, 110, 124, 215, 253, 267, 305, 318, 367, 467, 497, 573, 610, 631, 673, 702, 747, 779, 817, 830, 876, 882, 898, 924, 928, 956, 1003, 1029, 1051, 1107, 1115, 1154, 1175, 1210, 1244, 1246, 1285, 1315, 1325, 1384, 1404, 1429, 1451, 1467, 1494, 1540, 1633, 1670, 1740, 3040, 3060, 3075, 3089, 3123, 3139, 3259, 3270, 3295, 3495, 3578
Zero-point energy: 483.2 kJ/mol
Entropy at 298.15 K (vibrations below 60 cm^-1 counted as 60): 466.0 J/(mol K)
Rotational constants (GHz): 1.313, 0.538, 0.489